Computed bond dissociation enthalpies (gas phase, 298.15 K, machine-learned potential, ±0.5 kcal/mol)

**CCCCC=O**

bond	radicals formed	bond dissociation enthalpy (kcal/mol)
C-H	[CH2]CCCC=O + hydrogen atom, [H]	101.5
C-H	CC[CH]CC=O + hydrogen atom, [H]	99.0
C-H	C[CH]CCC=O + hydrogen atom, [H]	98.6
C-H	CCC[CH]C=O + hydrogen atom, [H]	90.5
C-C	methyl radical, [CH3] + [CH2]CCC=O	89.5
C-H	CCCC[C]=O + hydrogen atom, [H]	89.1
C-C	ethyl radical, [CH2]C + [CH2]CC=O	88.5
C-C	[CH2]CCC + formyl radical, [CH]=O	83.7
C-C	[CH2]CC + [CH2]C=O	82.6

**CCCCCC(=O)OC**

bond	radicals formed	bond dissociation enthalpy (kcal/mol)
C-H	[CH2]CCCCC(=O)OC + hydrogen atom, [H]	101.3
C-O	CCCCC[C]=O + methoxy radical, C[O]	100.1
C-H	CCC[CH]CC(=O)OC + hydrogen atom, [H]	99.7
C-H	[CH2]OC(=O)CCCCC + hydrogen atom, [H]	99.3
C-H	CC[CH]CCC(=O)OC + hydrogen atom, [H]	99.0
C-H	C[CH]CCCC(=O)OC + hydrogen atom, [H]	98.9
C-C	[CH2]CCCC + CO[C]=O	93.8
C-H	CCCC[CH]C(=O)OC + hydrogen atom, [H]	93.8
C-C	methyl radical, [CH3] + [CH2]CCCC(=O)OC	89.2
C-C	[CH2]CC + [CH2]CC(=O)OC	89.1
C-C	ethyl radical, [CH2]C + [CH2]CCC(=O)OC	88.8
C-O	CCCCCC([O])=O + methyl radical, [CH3]	87.2
C-C	[CH2]CCC + [CH2]C(=O)OC	85.8

**CCCCCC(C)(C)C**

bond	radicals formed	bond dissociation enthalpy (kcal/mol)
C-H	[CH2]C(C)(C)CCCCC + hydrogen atom, [H]	102.0
C-H	[CH2]CCCCC(C)(C)C + hydrogen atom, [H]	101.4
C-H	CCCC[CH]C(C)(C)C + hydrogen atom, [H]	99.4
C-H	CC[CH]CCC(C)(C)C + hydrogen atom, [H]	99.0
C-H	C[CH]CCCC(C)(C)C + hydrogen atom, [H]	98.7
C-H	CCC[CH]CC(C)(C)C + hydrogen atom, [H]	98.2
C-C	methyl radical, [CH3] + [CH2]CCCC(C)(C)C	89.4
C-C	[CH2]CCC + [CH2]C(C)(C)C	88.6
C-C	ethyl radical, [CH2]C + [CH2]CCC(C)(C)C	88.5
C-C	[CH2]CC + [CH2]CC(C)(C)C	88.2
C-C	CCCCC[C](C)C + methyl radical, [CH3]	86.8
C-C	[CH2]CCCC + tert-butyl radical, C[C](C)C	85.7

**CCCCCC(F)(F)F**

bond	radicals formed	bond dissociation enthalpy (kcal/mol)
C-F	CCCCC[C](F)F + fluorine atom, [F]	127.9
C-H	CCCC[CH]C(F)(F)F + hydrogen atom, [H]	102.0
C-C	[CH2]CCCC + F[C](F)F	101.9
C-H	[CH2]CCCCC(F)(F)F + hydrogen atom, [H]	101.5
C-H	CCC[CH]CC(F)(F)F + hydrogen atom, [H]	99.7
C-H	CC[CH]CCC(F)(F)F + hydrogen atom, [H]	99.2
C-H	C[CH]CCCC(F)(F)F + hydrogen atom, [H]	98.8
C-C	[CH2]CCC + [CH2]C(F)(F)F	93.1
C-C	[CH2]CC + [CH2]CC(F)(F)F	90.1
C-C	methyl radical, [CH3] + [CH2]CCCC(F)(F)F	89.5
C-C	ethyl radical, [CH2]C + [CH2]CCC(F)(F)F	88.9

**CCCCCC1CC1**

bond	radicals formed	bond dissociation enthalpy (kcal/mol)
C-H	CCCCCC1[CH]C1 + hydrogen atom, [H]	108.7
C-H	CCCCC[C]1CC1 + hydrogen atom, [H]	106.1
C-H	[CH2]CCCCC1CC1 + hydrogen atom, [H]	101.4
C-H	CCC[CH]CC1CC1 + hydrogen atom, [H]	99.1
C-H	CC[CH]CCC1CC1 + hydrogen atom, [H]	98.9
C-H	C[CH]CCCC1CC1 + hydrogen atom, [H]	98.7
C-C	[CH2]CCCC + [CH]1CC1	98.2
C-H	CCCC[CH]C1CC1 + hydrogen atom, [H]	97.2
C-C	methyl radical, [CH3] + [CH2]CCCC1CC1	89.4
C-C	[CH2]CC + [CH2]CC1CC1	88.8
C-C	ethyl radical, [CH2]C + [CH2]CCC1CC1	88.4
C-C	[CH2]CCC + [CH2]C1CC1	86.1

**CCCCCCC**

bond	radicals formed	bond dissociation enthalpy (kcal/mol)
C-H	[CH2]CCCCCC + hydrogen atom, [H]	101.5
C-H	CC[CH]CCCC + hydrogen atom, [H]	98.9
C-H	CCC[CH]CCC + hydrogen atom, [H]	98.9
C-H	C[CH]CCCCC + hydrogen atom, [H]	98.7
C-C	methyl radical, [CH3] + [CH2]CCCCC	89.3
C-C	[CH2]CC + [CH2]CCC	88.7
C-C	ethyl radical, [CH2]C + [CH2]CCCC	88.4